Tautomers (calculated, isolated molecules, 298.15 K, ±1.4 to 4 kJ/mol)

tautomer A: tautomer B; ΔH (A to B) (kJ/mol); ΔG (A to B) (kJ/mol)
CCC=C(O)Nc1cccc(OC)c1: CCCC(=O)Nc1cccc(OC)c1; -103.8; -102.4
CCCC(O)=Nc1cccc(OC)c1: CCCC(=O)Nc1cccc(OC)c1; -45.6; -46.7
FC(F)(F)N=c1o[nH]c2c1CC1CCCC21: FC(F)(F)Nc1onc2c1CC1CCCC21; -44.5; -45.0
FC(F)(F)N=C1ON=C2C1CC1CCCC21: FC(F)(F)Nc1onc2c1CC1CCCC21; -28.3; -29.8
CN(C)C1=C(O)CCC(S(C)(=O)=O)C1: CN(C)C1CC(S(C)(=O)=O)CCC1=O; -17.1; -15.8
CN(C)C1CC(S(C)(=O)=O)CC=C1O: CN(C)C1CC(S(C)(=O)=O)CCC1=O; -25.4; -26.3
Nc1ccc(NCNC(O)=C2CC3CCCCC3S2)cc1Cl: Nc1ccc(NCNC(=O)C2CC3CCCCC3S2)cc1Cl; -110.4; -108.6
Nc1ccc(NCN=C(O)C2CC3CCCCC3S2)cc1Cl: Nc1ccc(NCNC(=O)C2CC3CCCCC3S2)cc1Cl; -81.1; -80.9
NC(O)=C1CCC(c2ccc([N+](=O)[O-])cc2)C1: NC(=O)C1CCC(c2ccc([N+](=O)[O-])cc2)C1; -96.5; -97.5
N=C(O)C1CCC(c2ccc([N+](=O)[O-])cc2)C1: NC(=O)C1CCC(c2ccc([N+](=O)[O-])cc2)C1; -54.6; -57.3
CC=C1NC=CC=C1[N+](=O)[O-]: CCc1ncccc1[N+](=O)[O-]; -85.8; -84.0
C=C(C)CC(OC(=C)O)c1ccc(OC)cc1: C=C(C)CC(OC(C)=O)c1ccc(OC)cc1; -109.0; -111.3
CC=CC(O)=CO: C=CCC(=O)CO; -14.3; -15.0
C=CCC(O)C=O: C=CCC(=O)CO; -14.0; -15.0
CC=CC(O)C=O: C=CCC(=O)CO; -7.3; -6.8
CC=CC(=O)CO: C=CCC(=O)CO; 20.2; 20.4